Distorted molecules: computed positions (Å) and forces (eV/Å, ±0.009); atoms in the order of the SMILES, hydrogens last

**O=C(C[C@@H]1CO1)SC[C@@H]1CO1**

Energy above the relaxed shape: 7.65 eV

| atom | x (Å) | y (Å) | z (Å) | Fx (eV/Å) | Fy (eV/Å) | Fz (eV/Å) |
| --- | --- | --- | --- | --- | --- | --- |
| O1 | -1.65 | 0.20 | 0.20 | -15.44 | 20.84 | 1.48 |
| C2 | -1.00 | -0.59 | 0.07 | 12.92 | -20.16 | 1.26 |
| C3 | -1.07 | -1.70 | 1.20 | 0.00 | -2.58 | -1.11 |
| C4 | -0.73 | -1.18 | 2.53 | 0.41 | 7.19 | -1.34 |
| C5 | 0.86 | -1.02 | 2.90 | -2.29 | -6.61 | -8.67 |
| O6 | -0.07 | -1.85 | 3.42 | -1.03 | -3.97 | 4.88 |
| S7 | 0.09 | -1.10 | -1.11 | 1.33 | 0.53 | -3.06 |
| C8 | -0.23 | 0.47 | -2.33 | -0.32 | -2.84 | 3.14 |
| C9 | 0.51 | 1.55 | -1.56 | 0.48 | 0.70 | -7.38 |
| C10 | 1.05 | 2.61 | -2.56 | -3.27 | 6.41 | -5.80 |
| O11 | 1.87 | 1.83 | -2.08 | 4.85 | -6.81 | 5.87 |
| H12 | -0.44 | -2.60 | 0.91 | -0.81 | 1.07 | 0.65 |
| H13 | -2.15 | -2.01 | 1.25 | 0.80 | 0.09 | -0.39 |
| H14 | -1.38 | -0.10 | 2.82 | 1.73 | -3.38 | -0.36 |
| H15 | 1.24 | -0.37 | 3.50 | 2.70 | 4.41 | 3.67 |
| H16 | 1.46 | -1.79 | 2.08 | -0.77 | 3.19 | 2.37 |
| H17 | 0.18 | 0.00 | -3.19 | 0.95 | 0.59 | -0.95 |
| H18 | -1.35 | 0.30 | -2.43 | 1.18 | 1.47 | 0.45 |
| H19 | 0.11 | 2.03 | -0.78 | -0.64 | 0.99 | 3.38 |
| H20 | 1.05 | 2.41 | -3.75 | -1.25 | 0.97 | 2.27 |
| H21 | 1.34 | 3.76 | -2.32 | -1.51 | -2.07 | -0.36 |

**CC(=O)CCSCc1ccc([N+](=O)[O-])cc1**

Energy above the relaxed shape: 1.26 eV

| atom | x (Å) | y (Å) | z (Å) | Fx (eV/Å) | Fy (eV/Å) | Fz (eV/Å) |
| --- | --- | --- | --- | --- | --- | --- |
| C1 | 0.42 | -0.49 | -4.51 | -0.39 | -0.65 | 0.93 |
| C2 | 0.47 | -0.38 | -2.93 | 7.14 | 13.11 | -13.04 |
| O3 | 0.08 | -1.09 | -2.23 | -6.16 | -11.40 | 11.20 |
| C4 | 1.21 | 0.98 | -2.57 | -0.43 | -0.83 | 0.67 |
| C5 | 0.91 | 1.38 | -1.14 | 0.18 | 0.24 | -0.05 |
| S6 | -0.77 | 2.04 | -0.91 | -0.01 | 0.00 | 0.01 |
| C7 | -1.67 | 0.61 | -0.24 | 0.03 | 0.05 | 0.02 |
| C8 | -1.10 | 0.11 | 1.05 | -0.01 | 0.00 | -0.03 |
| C9 | -0.43 | -1.11 | 1.10 | 0.02 | 0.00 | 0.05 |
| C10 | 0.12 | -1.58 | 2.29 | -0.01 | 0.04 | 0.01 |
| C11 | -0.02 | -0.80 | 3.43 | 0.01 | -0.04 | -0.02 |
| N12 | 0.55 | -1.28 | 4.69 | 0.01 | -0.02 | 0.01 |
| O13 | 1.15 | -2.35 | 4.67 | 0.00 | 0.01 | -0.01 |
| O14 | 0.40 | -0.58 | 5.68 | 0.00 | 0.01 | 0.00 |
| C15 | -0.68 | 0.42 | 3.42 | -0.03 | 0.03 | 0.00 |
| C16 | -1.22 | 0.87 | 2.22 | 0.00 | 0.00 | 0.00 |
| H17 | 0.13 | -1.51 | -4.73 | -0.03 | -0.07 | -0.32 |
| H18 | 1.36 | -0.24 | -5.00 | 0.05 | -0.02 | 0.30 |
| H19 | -0.34 | 0.19 | -4.91 | -0.02 | -0.01 | 0.17 |
| H20 | 2.29 | 0.80 | -2.69 | -0.08 | -0.12 | 0.01 |
| H21 | 0.97 | 1.80 | -3.26 | -0.20 | -0.28 | -0.07 |
| H22 | 1.05 | 0.54 | -0.46 | 0.01 | -0.01 | 0.04 |
| H23 | 1.59 | 2.17 | -0.83 | -0.02 | 0.01 | 0.11 |
| H24 | -2.68 | 0.99 | -0.10 | -0.01 | -0.01 | -0.01 |
| H25 | -1.70 | -0.19 | -0.98 | -0.05 | -0.01 | 0.02 |
| H26 | -0.32 | -1.69 | 0.19 | -0.01 | -0.02 | 0.01 |
| H27 | 0.65 | -2.52 | 2.35 | 0.01 | -0.01 | 0.00 |
| H28 | -0.77 | 0.99 | 4.33 | 0.00 | -0.01 | -0.01 |
| H29 | -1.72 | 1.82 | 2.18 | 0.00 | -0.01 | 0.00 |

**CC#CO**

Energy above the relaxed shape: 0.52 eV

| atom | x (Å) | y (Å) | z (Å) | Fx (eV/Å) | Fy (eV/Å) | Fz (eV/Å) |
| --- | --- | --- | --- | --- | --- | --- |
| C1 | 1.21 | 0.71 | 0.21 | 1.21 | -1.16 | 0.19 |
| C2 | -0.01 | -0.09 | 0.08 | -3.27 | -1.97 | -0.43 |
| C3 | -1.08 | -0.72 | -0.07 | 9.25 | 5.86 | 0.91 |
| O4 | -2.07 | -1.43 | -0.06 | -5.73 | -3.36 | -0.83 |
| H5 | 1.20 | 1.34 | 1.11 | -0.07 | -0.07 | -0.39 |
| H6 | 2.15 | 0.03 | 0.30 | -1.55 | 1.02 | -0.19 |
| H7 | 1.34 | 1.32 | -0.68 | 0.07 | 0.08 | 0.23 |
| H8 | -2.66 | -1.18 | -0.80 | 0.09 | -0.40 | 0.51 |

**C[S@@](=O)CCCc1ccc(N)cc1**

Energy above the relaxed shape: 5.51 eV

| atom | x (Å) | y (Å) | z (Å) | Fx (eV/Å) | Fy (eV/Å) | Fz (eV/Å) |
| --- | --- | --- | --- | --- | --- | --- |
| C1 | -1.02 | -1.30 | 3.70 | -8.76 | -2.38 | -1.58 |
| S2 | -2.02 | -0.18 | 2.39 | 0.69 | 1.04 | 2.90 |
| O3 | -1.40 | 1.21 | 2.40 | -0.50 | -1.85 | -0.19 |
| C4 | -1.51 | -1.12 | 1.03 | 3.12 | 2.04 | -3.06 |
| C5 | -2.09 | -0.64 | -0.30 | -3.70 | 3.87 | 1.95 |
| C6 | -1.61 | 0.72 | -0.83 | -3.92 | 2.18 | 3.74 |
| C7 | -0.28 | 0.78 | -1.09 | 8.60 | -0.98 | 0.95 |
| C8 | 0.33 | 0.19 | -2.16 | -3.16 | -1.10 | -4.64 |
| C9 | 1.68 | 0.13 | -2.47 | -0.63 | -2.01 | -0.91 |
| C10 | 2.62 | 0.49 | -1.53 | 3.03 | 0.89 | -2.25 |
| N11 | 4.03 | 0.53 | -1.77 | -10.72 | -12.63 | -12.50 |
| C12 | 2.18 | 1.10 | -0.44 | -6.31 | -0.71 | 2.00 |
| C13 | 0.74 | 1.05 | -0.13 | -1.09 | 2.98 | 1.48 |
| H14 | -1.12 | -0.87 | 4.61 | -0.25 | 1.40 | 2.64 |
| H15 | -0.14 | -1.32 | 3.33 | 6.50 | -0.40 | -2.48 |
| H16 | -1.61 | -2.36 | 3.68 | 1.66 | 2.53 | 0.00 |
| H17 | -1.84 | -2.08 | 1.10 | -0.81 | -2.67 | 0.91 |
| H18 | -0.37 | -1.12 | 0.86 | -1.40 | -0.02 | 0.74 |
| H19 | -2.04 | -1.36 | -1.00 | 0.59 | -2.34 | -2.24 |
| H20 | -3.23 | -0.40 | -0.22 | 1.69 | -0.98 | 0.32 |
| H21 | -2.14 | 1.10 | -1.65 | -1.19 | -0.26 | -1.29 |
| H22 | -1.82 | 1.57 | -0.03 | 0.13 | -1.90 | -1.14 |
| H23 | -0.52 | -0.19 | -2.97 | 2.65 | 0.70 | 1.55 |
| H24 | 1.98 | -0.42 | -3.38 | -0.09 | 0.55 | 0.37 |
| H25 | 4.22 | 0.33 | -2.82 | 0.26 | 0.97 | 2.96 |
| H26 | 4.46 | 1.05 | -1.31 | 9.33 | 10.92 | 9.10 |
| H27 | 2.74 | 1.50 | 0.28 | 2.29 | 1.24 | 2.37 |
| H28 | 0.23 | 1.54 | 0.84 | 2.00 | -1.06 | -1.74 |

**COCCO/C=C/c1ccc([N+](=O)[O-])cc1**

Energy above the relaxed shape: 11.74 eV

| atom | x (Å) | y (Å) | z (Å) | Fx (eV/Å) | Fy (eV/Å) | Fz (eV/Å) |
| --- | --- | --- | --- | --- | --- | --- |
| C1 | -5.72 | -2.10 | -0.84 | -4.32 | 13.76 | -4.04 |
| O2 | -4.63 | -1.28 | -0.47 | 2.39 | -0.87 | -0.45 |
| C3 | -3.35 | -1.70 | -1.15 | -9.37 | 6.82 | -2.88 |
| C4 | -2.33 | -1.09 | -0.57 | 8.90 | 10.55 | 0.47 |
| O5 | -1.02 | -1.23 | -1.36 | -2.56 | -2.89 | -1.40 |
| C6 | 0.10 | -0.65 | -1.02 | 0.42 | -3.22 | -2.05 |
| C7 | 0.22 | 0.17 | -0.05 | 4.10 | 1.41 | 3.06 |
| C8 | 1.65 | 0.53 | 0.38 | -4.34 | 5.64 | 2.04 |
| C9 | 1.72 | 1.54 | 1.58 | -1.68 | -5.77 | 2.35 |
| C10 | 3.00 | 1.81 | 2.11 | -2.90 | -0.95 | -9.09 |
| C11 | 3.90 | 1.98 | 0.97 | 1.03 | 1.31 | 10.24 |
| N12 | 5.23 | 2.39 | 1.52 | -0.48 | -3.46 | -8.08 |
| O13 | 6.14 | 2.05 | 0.68 | -0.19 | 1.55 | 2.93 |
| O14 | 5.21 | 2.89 | 2.56 | 2.00 | 2.29 | 3.98 |
| C15 | 3.73 | 1.17 | 0.02 | 14.04 | 3.80 | -6.52 |
| C16 | 2.69 | 0.82 | -0.47 | -12.01 | -9.53 | -7.63 |
| H17 | -6.63 | -1.48 | -0.27 | 2.16 | -2.62 | -1.39 |
| H18 | -5.96 | -1.90 | -2.09 | 0.56 | -0.79 | 3.30 |
| H19 | -5.52 | -2.97 | -0.70 | 1.39 | -10.39 | 2.03 |
| H20 | -3.08 | -2.55 | -1.08 | 1.82 | -12.87 | 1.61 |
| H21 | -3.51 | -1.65 | -2.19 | 0.16 | 1.25 | -1.15 |
| H22 | -2.25 | 0.10 | -0.74 | -1.48 | -2.16 | 1.21 |
| H23 | -2.02 | -1.27 | 0.43 | -0.39 | -0.70 | 1.20 |
| H24 | 0.96 | -1.18 | -1.57 | -1.20 | 1.37 | 0.57 |
| H25 | -0.56 | 0.29 | 0.67 | -0.53 | 0.58 | 0.33 |
| H26 | 0.85 | 1.35 | 2.39 | 1.81 | 0.89 | -2.05 |
| H27 | 3.15 | 2.38 | 2.84 | 0.90 | 3.78 | 6.25 |
| H28 | 4.52 | 1.38 | -0.88 | -0.94 | -0.93 | 2.36 |
| H29 | 2.57 | 0.19 | -1.56 | 0.71 | 2.14 | 2.80 |

**C#CC(O)(O)CC=O**

Energy above the relaxed shape: 0.63 eV

| atom | x (Å) | y (Å) | z (Å) | Fx (eV/Å) | Fy (eV/Å) | Fz (eV/Å) |
| --- | --- | --- | --- | --- | --- | --- |
| C1 | 1.48 | -2.00 | 1.52 | -1.94 | 3.07 | -1.47 |
| C2 | 0.85 | -1.03 | 1.06 | 1.11 | -2.53 | 1.38 |
| C3 | 0.01 | 0.05 | 0.52 | 1.79 | -0.12 | -0.24 |
| O4 | 0.74 | 1.25 | 0.81 | -0.89 | -1.41 | 0.64 |
| O5 | -1.31 | 0.00 | 1.01 | 0.75 | 0.37 | -0.09 |
| C6 | -0.06 | -0.09 | -1.00 | -3.02 | -1.95 | 0.74 |
| C7 | -0.80 | 1.05 | -1.63 | -1.73 | 1.82 | -2.51 |
| O8 | -0.89 | 2.23 | -1.25 | 0.50 | -2.74 | -0.24 |
| H9 | 2.07 | -2.76 | 1.92 | 0.46 | -0.65 | 0.30 |
| H10 | 0.19 | 1.85 | 0.33 | -0.31 | 1.66 | -0.48 |
| H11 | -1.25 | 0.14 | 1.96 | -0.11 | -0.02 | 0.07 |
| H12 | 0.88 | -0.22 | -1.44 | 1.27 | 0.05 | -0.39 |
| H13 | -0.65 | -1.08 | -1.19 | 0.94 | 1.90 | 0.07 |
| H14 | -1.34 | 0.77 | -2.69 | 1.17 | 0.54 | 2.21 |